Electron affinities of radicals (calculated, gas phase, 298.15 K, ±0.5 kcal/mol)

radical,anion,electron affinity (kcal/mol)
COC(=O)[C](CCS)CC(=O)O,COC(=O)[C-](CCS)CC(=O)O,59.6
COC(=O)C(CC[S])CC(=O)O,COC(=O)C(CC[S-])CC(=O)O,58.0
COC(=O)C([CH]C(=O)O)CCS,COC(=O)C([CH-]C(=O)O)CCS,50.6
COC(=O)C(CCS)CC([O])=O,COC(=O)C(CCS)CC(=O)[O-],87.9